Vibrations, calculated (gas phase, harmonic):

**CC(=O)OCOC(=O)OCBr, C5H7BrO5**

Vibrational wavenumbers, cm⁻¹: 28, 34, 48, 61, 84, 86, 143, 206, 306, 316, 354, 430, 494, 583, 624, 652, 674, 701, 802, 845, 902, 988, 1011, 1022, 1073, 1094, 1159, 1199, 1237, 1290, 1299, 1348, 1359, 1410, 1460, 1480, 1482, 1487, 1498, 1828, 1833, 3068, 3132, 3134, 3143, 3186, 3209, 3225
Zero-point energy: 341.1 kJ/mol
Entropy at 298.15 K (vibrations below 60 cm^-1 counted as 60): 471.6 J/(mol K)
Rotational constants (GHz): 2.986, 0.248, 0.247

**CC(=O)OCOC(=O)OCC(C)(C)C, C9H16O5**

Vibrational wavenumbers, cm⁻¹: 21, 29, 44, 60, 68, 83, 109, 132, 180, 206, 226, 261, 266, 272, 287, 335, 357, 375, 410, 435, 473, 520, 589, 628, 671, 723, 779, 808, 851, 940, 942, 958, 959, 966, 976, 1009, 1020, 1066, 1073, 1084, 1086, 1154, 1200, 1244, 1249, 1262, 1306, 1328, 1328, 1355, 1403, 1405, 1408, 1413, 1439, 1464, 1480, 1486, 1487, 1493, 1496, 1496, 1504, 1514, 1519, 1530, 1813, 1825, 3027, 3030, 3034, 3052, 3068, 3101, 3102, 3105, 3109, 3112, 3123, 3126, 3130, 3143, 3185, 3206
Zero-point energy: 661.1 kJ/mol
Entropy at 298.15 K (vibrations below 60 cm^-1 counted as 60): 540.9 J/(mol K)
Rotational constants (GHz): 1.489, 0.264, 0.255

**CC(=O)OCOC(=O)OCCC#N, C7H9NO5**

Vibrational wavenumbers, cm⁻¹: 27, 37, 49, 60, 68, 87, 109, 144, 166, 211, 307, 340, 356, 372, 435, 476, 526, 595, 634, 680, 705, 790, 809, 847, 936, 959, 1010, 1021, 1069, 1074, 1093, 1107, 1157, 1199, 1243, 1268, 1309, 1326, 1348, 1356, 1411, 1435, 1464, 1480, 1486, 1487, 1496, 1506, 1812, 1829, 2302, 3068, 3075, 3099, 3128, 3132, 3143, 3166, 3187, 3208
Zero-point energy: 437.9 kJ/mol
Entropy at 298.15 K (vibrations below 60 cm^-1 counted as 60): 501.2 J/(mol K)
Rotational constants (GHz): 2.773, 0.269, 0.267